Calculated conformers (isolated molecules, atoms numbered as in the SMILES, hydrogens last, ±0.4 kJ/mol)

**OCCN(Cc1cn[nH]n1)[C@@H]1C[C@H]2CCCC[C@@H]2N1**

conformer: shape | energy above the lowest (kJ/mol)
1: H20-O1-C2-C3 46°; O1-C2-C3-N4 -68°; C2-C3-N4-C5 -50°; C3-N4-C5-C6 -164°; N4-C5-C6-C7 67°; hydrogen bond O1-H···N19 1.82 Å | 0.0
2: H20-O1-C2-C3 37°; O1-C2-C3-N4 -89°; C2-C3-N4-C5 -89°; C3-N4-C5-C6 62°; N4-C5-C6-C7 -101°; C12 on C13 equatorial; N19 on C18 equatorial; hydrogen bond O1-H···N19 1.88 Å | 0.3
3: H20-O1-C2-C3 76°; O1-C2-C3-N4 -54°; C2-C3-N4-C5 163°; C3-N4-C5-C6 66°; N4-C5-C6-C7 17°; C12 on C13 equatorial; N19 on C18 equatorial; hydrogen bond O1-H···N19 2.07 Å | 12.1
4: H20-O1-C2-C3 -36°; O1-C2-C3-N4 52°; C2-C3-N4-C5 81°; C3-N4-C5-C6 -156°; N4-C5-C6-C7 52°; hydrogen bond O1-H···N4 2.17 Å | 14.8
5: H20-O1-C2-C3 179°; O1-C2-C3-N4 88°; C2-C3-N4-C5 165°; C3-N4-C5-C6 -74°; N4-C5-C6-C7 -40°; C12 on C13 equatorial; N19 on C18 equatorial | 14.8

**OCCN(O)C1CCCCC1**

1: H12-O1-C2-C3 40°; O1-C2-C3-N4 -56°; C2-C3-N4-O5 -79°; C3-N4-O5-H17 123°; C3-N4-C6-C7 60°; N4 on C6 equatorial | 0.0
2: H12-O1-C2-C3 -43°; O1-C2-C3-N4 81°; C2-C3-N4-O5 -66°; C3-N4-O5-H17 134°; C3-N4-C6-C7 -74°; N4 on C6 equatorial; hydrogen bond O1-H···O5 2.04 Å | 7.7
3: H12-O1-C2-C3 -47°; O1-C2-C3-N4 53°; C2-C3-N4-O5 -140°; C3-N4-O5-H17 119°; C3-N4-C6-C7 -180°; N4 on C6 equatorial | 11.5
4: H12-O1-C2-C3 28°; O1-C2-C3-N4 -60°; C2-C3-N4-O5 62°; C3-N4-O5-H17 107°; C3-N4-C6-C7 -53°; N4 on C6 equatorial; hydrogen bond O1-H···O5 1.96 Å | 22.2
5: H12-O1-C2-C3 -41°; O1-C2-C3-N4 57°; C2-C3-N4-O5 77°; C3-N4-O5-H17 -127°; C3-N4-C6-C7 -57° | 23.3